Vibrations of CNc1nccn1C(=O)Oc1nc(NN)cn1/C=N/O, C9H12N8O3, calculated (gas phase, harmonic)

Frequencies (harmonic, cm-1): 15, 25, 43, 65, 89, 92, 103, 112, 130, 141, 148, 178, 203, 220, 266, 277, 298, 325, 342, 353, 365, 405, 437, 447, 456, 475, 586, 602, 615, 640, 649, 676, 684, 722, 734, 742, 767, 779, 792, 872, 889, 908, 920, 930, 943, 1006, 1026, 1045, 1110, 1114, 1152, 1165, 1185, 1196, 1214, 1223, 1242, 1295, 1313, 1317, 1343, 1353, 1406, 1410, 1455, 1464, 1490, 1505, 1517, 1525, 1559, 1588, 1600, 1652, 1665, 1692, 1714, 1817, 3041, 3114, 3156, 3185, 3265, 3309, 3314, 3438, 3560, 3595, 3638, 3846
Zero-point energy: 6.588 eV
Entropy at 298.15 K (vibrations below 60 cm^-1 counted as 60): 598.4 J/(mol K)
Rotational constants (GHz): 0.531, 0.178, 0.157